## Computed proton affinities of O=[N+]([O-])c1cc(F)ccn1 (gas phase, 298.15 K, machine-learned potential, ±0.02 eV)

| ion formed | atom | proton affinity (eV) |
| --- | --- | --- |
| O=[N+]([O-])c1cc(F)cc[nH+]1 | N | 8.886 |